Computed conformers (isolated molecules, atoms numbered as in the SMILES, hydrogens last, ±0.004 eV)

ONc1c[nH]cc1B(O)O:

| conformer | shape | energy above the lowest (eV) |
| --- | --- | --- |
| 1 | H11-O1-N2-C3 -42°; O1-N2-C3-C4 121°; C6-C7-B8-O9 11°; C7-B8-O9-H16 -178°; C7-B8-O10-H17 4°; hydrogen bond O10-H···O1 1.93 Å | 0.000 |
| 2 | H11-O1-N2-C3 -125°; O1-N2-C3-C4 29°; C6-C7-B8-O9 12°; C7-B8-O9-H16 4°; C7-B8-O10-H17 -180°; hydrogen bond N2-H···O10 2.26 Å | 0.057 |
| 3 | H11-O1-N2-C3 125°; O1-N2-C3-C4 -28°; C6-C7-B8-O9 171°; C7-B8-O9-H16 180°; C7-B8-O10-H17 178° | 0.159 |

CCCC(=S)CCl:

| conformer | shape | energy above the lowest (eV) |
| --- | --- | --- |
| 1 | C1-C2-C3-C4 -61°; C2-C3-C4-S5 121°; C3-C4-C6-Cl7 -48° | 0.000 |
| 2 | C1-C2-C3-C4 -180°; C2-C3-C4-S5 73°; C3-C4-C6-Cl7 52° | 0.015 |
| 3 | C1-C2-C3-C4 -179°; C2-C3-C4-S5 -91°; C3-C4-C6-Cl7 65° | 0.019 |
| 4 | C1-C2-C3-C4 -62°; C2-C3-C4-S5 -68°; C3-C4-C6-Cl7 63° | 0.033 |
| 5 | C1-C2-C3-C4 -65°; C2-C3-C4-S5 114°; C3-C4-C6-Cl7 94° | 0.080 |